# Bond lengths and angles (computed, gas phase, atoms numbered as in the SMILES, hydrogens last)

## CN[C@]1(OC)c2c([nH]c(C(=O)O)c2F)[C@H]1Br

bond,length (Å)
C1-N2,1.461
N2-C3,1.428
C3-O4,1.396
O4-C5,1.420
C3-C6,1.533
C6:C7,1.366
C7:N8,1.345
N8:C9,1.388
C9-C10,1.453
C10=O11,1.210
C10-O12,1.341
C9:C13,1.393
C13-F14,1.324
C7-C15,1.489
C15-Br16,1.939
C15-C3,1.609
C13:C6,1.404
C1-H17,1.087
C1-H18,1.092
C1-H19,1.089
N2-H20,1.014
C5-H21,1.092
C5-H22,1.089
C5-H23,1.086
N8-H24,1.006
O12-H25,0.965
C15-H26,1.085

angle,value (degrees)
C1-N2-C3,112.8
N2-C3-O4,110.2
N2-C3-C6,114.4
N2-C3-C15,110.0
O4-C3-C6,118.0
O4-C3-C15,116.8
C6-C3-C15,85.5
C3-O4-C5,116.9
C3-C6-C7,92.6
C3-C6-C13,159.9
C7-C6-C13,106.2
C6-C7-N8,111.6
C6-C7-C15,96.6
N8-C7-C15,150.4

## CN[C@]1(OC)c2c([nH]c(C(=O)O)c2F)[C@@H]1Br

bond,length (Å)
C1-N2,1.457
N2-C3,1.422
C3-O4,1.394
O4-C5,1.423
C3-C6,1.537
C6:C7,1.365
C7:N8,1.345
N8:C9,1.388
C9-C10,1.452
C10=O11,1.211
C10-O12,1.341
C9:C13,1.393
C13-F14,1.323
C7-C15,1.488
C15-Br16,1.947
C15-C3,1.609
C13:C6,1.404
C1-H17,1.088
C1-H18,1.096
C1-H19,1.087
N2-H20,1.011
C5-H21,1.092
C5-H22,1.088
C5-H23,1.085
N8-H24,1.006
O12-H25,0.966
C15-H26,1.086

angle,value (degrees)
C1-N2-C3,112.6
N2-C3-O4,111.7
N2-C3-C6,119.8
N2-C3-C15,115.0
O4-C3-C6,109.8
O4-C3-C15,112.6
C6-C3-C15,85.4
C3-O4-C5,113.8
C3-C6-C7,92.4
C3-C6-C13,161.0
C7-C6-C13,106.1
C6-C7-N8,111.9
C6-C7-C15,96.8
N8-C7-C15,150.7

## CN[C@]1(O[C@H]2CC[C@@H]2CN)CCNC1

bond,length (Å)
C1-N2,1.455
N2-C3,1.434
C3-O4,1.445
O4-C5,1.403
C5-C6,1.544
C6-C7,1.545
C7-C8,1.544
C8-C9,1.515
C9-N10,1.465
C3-C11,1.530
C11-C12,1.550
C12-N13,1.473
N13-C14,1.457
C14-C3,1.532
C8-C5,1.535
C1-H15,1.088
C1-H16,1.089
C1-H17,1.095
N2-H18,1.011
C5-H19,1.095
C6-H20,1.088
C6-H21,1.090
C7-H22,1.087
C7-H23,1.088
C8-H24,1.093
C9-H25,1.096
C9-H26,1.091
N10-H27,1.012
N10-H28,1.010
C11-H29,1.087
C11-H30,1.088
C12-H31,1.090
C12-H32,1.087
N13-H33,1.013
C14-H34,1.089
C14-H35,1.092

angle,value (degrees)
C1-N2-C3,115.1
N2-C3-O4,114.1
N2-C3-C11,113.7
N2-C3-C14,111.9
O4-C3-C11,103.9
O4-C3-C14,110.1
C11-C3-C14,102.3
C3-O4-C5,116.4
O4-C5-C6,120.4
O4-C5-C8,114.9
C6-C5-C8,88.5
C5-C6-C7,87.2
C6-C7-C8,88.1
C7-C8-C9,120.4

## CN[C@]1(O[C@@H]2CC[C@H]2CN)CCNC1

bond,length (Å)
C1-N2,1.455
N2-C3,1.439
C3-O4,1.430
O4-C5,1.402
C5-C6,1.531
C6-C7,1.541
C7-C8,1.547
C8-C9,1.513
C9-N10,1.465
C3-C11,1.535
C11-C12,1.550
C12-N13,1.474
N13-C14,1.457
C14-C3,1.532
C8-C5,1.561
C1-H15,1.089
C1-H16,1.089
C1-H17,1.095
N2-H18,1.015
C5-H19,1.095
C6-H20,1.089
C6-H21,1.087
C7-H22,1.091
C7-H23,1.087
C8-H24,1.093
C9-H25,1.097
C9-H26,1.093
N10-H27,1.012
N10-H28,1.013
C11-H29,1.090
C11-H30,1.089
C12-H31,1.090
C12-H32,1.087
N13-H33,1.013
C14-H34,1.091
C14-H35,1.087

angle,value (degrees)
C1-N2-C3,115.7
N2-C3-O4,114.4
N2-C3-C11,108.5
N2-C3-C14,110.3
O4-C3-C11,114.4
O4-C3-C14,107.0
C11-C3-C14,101.4
C3-O4-C5,118.3
O4-C5-C6,111.9
O4-C5-C8,122.1
C6-C5-C8,88.8
C5-C6-C7,88.8
C6-C7-C8,89.0
C7-C8-C9,114.7

## CN[C@]1(OCB(O)O)[C@@H](C#N)CN[C@@]1(O)S

bond,length (Å)
C1-N2,1.458
N2-C3,1.434
C3-O4,1.409
O4-C5,1.433
C5-B6,1.583
B6-O7,1.354
B6-O8,1.360
C3-C9,1.554
C9-C10,1.460
C10#N11,1.156
C9-C12,1.559
C12-N13,1.464
N13-C14,1.450
C14-O15,1.396
C14-S16,1.829
C14-C3,1.559
C1-H17,1.087
C1-H18,1.089
C1-H19,1.092
N2-H20,1.011
C5-H21,1.094
C5-H22,1.093
O7-H23,0.963
O8-H24,0.960
C9-H25,1.087
C12-H26,1.086
C12-H27,1.087
N13-H28,1.015
O15-H29,0.961
S16-H30,1.340

angle,value (degrees)
C1-N2-C3,115.5
N2-C3-O4,115.5
N2-C3-C9,109.2
N2-C3-C14,107.3
O4-C3-C9,107.7
O4-C3-C14,114.0
C9-C3-C14,102.2
C3-O4-C5,117.2
O4-C5-B6,106.3
C5-B6-O7,121.4
C5-B6-O8,118.2
O7-B6-O8,120.5
C3-C9-C10,113.2
C3-C9-C12,104.9

## CN[C@]1(P(C)C)CC[C@](N)(F)[C@](Cl)(C(=O)OCC=O)OC1

bond,length (Å)
C1-N2,1.453
N2-C3,1.460
C3-P4,1.888
P4-C5,1.840
P4-C6,1.832
C3-C7,1.536
C7-C8,1.526
C8-C9,1.526
C9-N10,1.405
C9-F11,1.424
C9-C12,1.566
C12-Cl13,1.802
C12-C14,1.546
C14=O15,1.194
C14-O16,1.343
O16-C17,1.414
C17-C18,1.503
C18=O19,1.204
C12-O20,1.370
O20-C21,1.437
C21-C3,1.532
C1-H22,1.088
C1-H23,1.087
C1-H24,1.096
N2-H25,1.013
C5-H26,1.089
C5-H27,1.090
C5-H28,1.088
C6-H29,1.089
C6-H30,1.090
C6-H31,1.088
C7-H32,1.090
C7-H33,1.092
C8-H34,1.088
C8-H35,1.092
N10-H36,1.009
N10-H37,1.010
C17-H38,1.092
C17-H39,1.093
C18-H40,1.104
C21-H41,1.089
C21-H42,1.088

angle,value (degrees)
C1-N2-C3,118.2
N2-C3-P4,115.0
N2-C3-C7,114.9
N2-C3-C21,106.1
P4-C3-C7,107.7
P4-C3-C21,102.4
C7-C3-C21,110.0
C3-P4-C5,104.3
C3-P4-C6,101.5
C5-P4-C6,100.4
C3-C7-C8,114.8
C7-C8-C9,115.6
C8-C9-N10,110.8
C8-C9-F11,105.3